**Computed enthalpies of isomers (isolated molecules, 298.15 K, machine-learned potential, ±0.8 kJ/mol)**

C9H15NO

isomer,ΔH relative to the lowest isomer listed (kJ/mol)
C#C[C@]1(O)CC[C@H](N(C)C)C1,1
C#C[C@]1(O)CC[C@@H](N(C)C)C1,0

C5H8ClN

isomer,ΔH relative to the lowest isomer listed (kJ/mol)
C=C[C@H]1C[N@@]1CCl,22
C=C[C@H]1C[N@]1CCl,0